Bond strengths of CN=C([SiH3])COC(C)=O, computed (isolated molecules, 298.15 K, from a machine-learned potential, ±0.5 kcal/mol):

bond,radicals formed,bond dissociation enthalpy (kcal/mol)
C-N,[CH3] + CC(=O)OCC(=[N])[SiH3],68.2
C-O,[CH2]C([SiH3])=NC + CC([O])=O,75.8
C-C,CN=[C][SiH3] + [CH2]OC(C)=O,77.9
C-Si,CN=[C]COC(C)=O + [SiH3],78.4
C-H,[CH2]N=C([SiH3])COC(C)=O + [H],85.4
C-H,CN=C([SiH3])[CH]OC(C)=O + [H],85.6
Si-H,CN=C([SiH2])COC(C)=O + [H],89.6
C-C,CN=C([SiH3])CO[C]=O + [CH3],94.3
C-O,CN=C([SiH3])C[O] + C[C]=O,98.8
C-H,[CH2]C(=O)OCC([SiH3])=NC + [H],100.0